Vibrations (computed, gas phase, harmonic)

**COc1c(N)nc(O)nc1O[C@H](Cl)[C@@H](CCl)OC, C9H13Cl2N3O4**

Harmonic vibrations (cm^-1): 20, 30, 42, 65, 73, 91, 96, 101, 144, 157, 167, 190, 199, 227, 239, 282, 294, 305, 353, 375, 391, 417, 443, 469, 472, 512, 531, 549, 577, 609, 673, 692, 703, 729, 755, 789, 798, 813, 868, 992, 1021, 1040, 1049, 1057, 1132, 1139, 1158, 1180, 1184, 1187, 1218, 1219, 1244, 1246, 1251, 1280, 1321, 1339, 1344, 1372, 1402, 1457, 1474, 1477, 1483, 1499, 1501, 1506, 1511, 1518, 1526, 1630, 1651, 1678, 3009, 3015, 3032, 3099, 3108, 3110, 3150, 3152, 3169, 3176, 3594, 3722, 3808
Zero-point energy: 148.2 kcal/mol
Entropy at 298.15 K (vibrations below 60 cm^-1 counted as 60): 594.5 J/(mol K)
Rotational constants (GHz): 0.521, 0.216, 0.185

**COc1c(N)nnc(C(F)(F)F)c1C, C7H8F3N3O**

Harmonic vibrations (cm^-1): 52, 59, 82, 120, 149, 168, 180, 195, 228, 290, 316, 324, 354, 387, 441, 462, 501, 522, 540, 569, 596, 614, 622, 705, 717, 779, 813, 885, 1026, 1042, 1061, 1067, 1120, 1160, 1164, 1183, 1216, 1234, 1280, 1310, 1354, 1420, 1456, 1473, 1494, 1498, 1504, 1506, 1517, 1598, 1620, 1654, 3032, 3060, 3106, 3134, 3159, 3161, 3576, 3697
Zero-point energy: 99.4 kcal/mol
Entropy at 298.15 K (vibrations below 60 cm^-1 counted as 60): 478.2 J/(mol K)
Rotational constants (GHz): 1.254, 0.490, 0.387